Heats of reaction, calculated (gas phase, 298.15 K, machine-learned potential, ±3 kJ/mol)

reaction: type; reaction enthalpy (kJ/mol)
CC(C)N=[N+]=[N-] + chlorine, ClCl -> CC(CCl)N=[N+]=[N-] + hydrogen chloride, Cl: chlorination of a saturated carbon; -114
CC(C)N=[N+]=[N-] + chlorine, ClCl -> CC(C)(Cl)N=[N+]=[N-] + hydrogen chloride, Cl: chlorination of a saturated carbon; -135
CC(C)N=[N+]=[N-] + methane, C -> ethane, CC + CCN=[N+]=[N-]: exchange of groups with methane; 26
CC(C)N=[N+]=[N-] + acetylene, C#C -> CC(C)n1ccnn1: addition of acetylene to the azide; -274
CC(CCO)N=[N+]=[N-] -> C=CC(C)N=[N+]=[N-] + water, O: loss of water; 41
CC(CCO)N=[N+]=[N-] -> CC(CC=O)N=[N+]=[N-] + hydrogen, [H][H]: loss of hydrogen from the alcohol; 76
CC(CCO)N=[N+]=[N-] + methane, C -> 1-propanol, CCCO + CCN=[N+]=[N-]: exchange of groups with methane; 29
CC(CCO)N=[N+]=[N-] + chlorine, ClCl -> CC(CC(O)Cl)N=[N+]=[N-] + hydrogen chloride, Cl: chlorination of a saturated carbon; -143
CC(F)N=[N+]=[N-] + hydrogen, [H][H] -> CC(N)F + nitrogen, N#N: reduction of the azide with hydrogen; -341
CC(F)N=[N+]=[N-] + methane, C -> ethane, CC + [N-]=[N+]=NCF: exchange of groups with methane; 38
CC(F)N=[N+]=[N-] + chlorine, ClCl -> [N-]=[N+]=NC(F)CCl + hydrogen chloride, Cl: chlorination of a saturated carbon; -104
CC(F)N=[N+]=[N-] + chlorine, ClCl -> CC(F)(Cl)N=[N+]=[N-] + hydrogen chloride, Cl: chlorination of a saturated carbon; -128
CC(N=[N+]=[N-])B(O)O + chlorine, ClCl -> CC(Cl)(N=[N+]=[N-])B(O)O + hydrogen chloride, Cl: chlorination of a saturated carbon; -129
CC(N=[N+]=[N-])B(O)O + methane, C -> ethane, CC + [N-]=[N+]=NCB(O)O: exchange of groups with methane; 18
CC(N=[N+]=[N-])B(O)O + hydrogen, [H][H] -> CC(N)B(O)O + nitrogen, N#N: reduction of the azide with hydrogen; -316
CC(N=[N+]=[N-])B(O)O + acetylene, C#C -> CC(B(O)O)n1ccnn1: addition of acetylene to the azide; -286
CC(N=[N+]=[N-])C(F)(F)F + methane, C -> CC(F)(F)F + CCN=[N+]=[N-]: exchange of groups with methane; 1
CC(N=[N+]=[N-])C(F)(F)F + chlorine, ClCl -> CC(Cl)(N=[N+]=[N-])C(F)(F)F + hydrogen chloride, Cl: chlorination of a saturated carbon; -115
CC(N=[N+]=[N-])C(F)(F)F + acetylene, C#C -> CC(n1ccnn1)C(F)(F)F: addition of acetylene to the azide; -270
CC(N=[N+]=[N-])C(F)(F)F + chlorine, ClCl -> [N-]=[N+]=NC(CCl)C(F)(F)F + hydrogen chloride, Cl: chlorination of a saturated carbon; -103
CC(N=[N+]=[N-])C1CC1 + chlorine, ClCl -> [N-]=[N+]=NC(CCl)C1CC1 + hydrogen chloride, Cl: chlorination of a saturated carbon; -112
CC(N=[N+]=[N-])C1CC1 + methane, C -> ethane, CC + [N-]=[N+]=NCC1CC1: exchange of groups with methane; 26
CC(N=[N+]=[N-])C1CC1 + acetylene, C#C -> CC(C1CC1)n1ccnn1: addition of acetylene to the azide; -273
CC(N=[N+]=[N-])C1CC1 + hydrogen, [H][H] -> CCCC(C)N=[N+]=[N-]: opening of the three-membered ring with hydrogen; -150
CC(N=[N+]=[N-])Oc1ccccc1 + chlorine, ClCl -> CC(Cl)(N=[N+]=[N-])Oc1ccccc1 + hydrogen chloride, Cl: chlorination of a saturated carbon; -125
CC(N=[N+]=[N-])Oc1ccccc1 + chlorine, ClCl -> CC(N=[N+]=[N-])Oc1cccc(Cl)c1 + hydrogen chloride, Cl: chlorination of the aromatic ring; -122
CC(N=[N+]=[N-])Oc1ccccc1 + hydrogen, [H][H] -> CC(N)Oc1ccccc1 + nitrogen, N#N: reduction of the azide with hydrogen; -330
CC(N=[N+]=[N-])Oc1ccccc1 + nitric acid, O[N+](=O)[O-] -> CC(N=[N+]=[N-])Oc1ccc([N+](=O)[O-])cc1 + water, O: nitration of the aromatic ring with nitric acid; -130
CC(N=[N+]=[N-])[Si](C)(C)C + acetylene, C#C -> CC(n1ccnn1)[Si](C)(C)C: addition of acetylene to the azide; -282
CC(N=[N+]=[N-])[Si](C)(C)C + methane, C -> ethane, CC + C[Si](C)(C)CN=[N+]=[N-]: exchange of groups with methane; 18
CC(N=[N+]=[N-])[Si](C)(C)C + chlorine, ClCl -> C[Si](C)(C)C(CCl)N=[N+]=[N-] + hydrogen chloride, Cl: chlorination of a saturated carbon; -120
CC(N=[N+]=[N-])[Si](C)(C)C + chlorine, ClCl -> CC(Cl)(N=[N+]=[N-])[Si](C)(C)C + hydrogen chloride, Cl: chlorination of a saturated carbon; -138